## Enthalpies of homolysis, computed (gas phase, 298.15 K, ±0.5 kcal/mol)

### C=CCC(=O)Nc1cccc(CC)c1

{"bond": "C-H", "radicals_formed": "C=CCC(=O)Nc1[c]ccc(CC)c1 + [H]", "enthalpy_of_homolysis_kcal_per_mol": 113.3}
{"bond": "C-H", "radicals_formed": "C=CCC(=O)Nc1cc[c]c(CC)c1 + [H]", "enthalpy_of_homolysis_kcal_per_mol": 113.3}
{"bond": "C-H", "radicals_formed": "C=CCC(=O)Nc1[c]c(CC)ccc1 + [H]", "enthalpy_of_homolysis_kcal_per_mol": 113.1}
{"bond": "C-H", "radicals_formed": "C=CCC(=O)Nc1c[c]cc(CC)c1 + [H]", "enthalpy_of_homolysis_kcal_per_mol": 112.6}
{"bond": "C-N", "radicals_formed": "C=CCC([NH])=O + CCc1c[c]ccc1", "enthalpy_of_homolysis_kcal_per_mol": 111.9}
{"bond": "C-H", "radicals_formed": "[CH]=CCC(=O)Nc1cccc(CC)c1 + [H]", "enthalpy_of_homolysis_kcal_per_mol": 111.8}
{"bond": "C-H", "radicals_formed": "C=[C]CC(=O)Nc1cccc(CC)c1 + [H]", "enthalpy_of_homolysis_kcal_per_mol": 108.1}
{"bond": "C-C", "radicals_formed": "C=CCC(=O)Nc1c[c]ccc1 + [CH2]C", "enthalpy_of_homolysis_kcal_per_mol": 102.3}
{"bond": "C-H", "radicals_formed": "[CH2]Cc1cccc(NC(=O)CC=C)c1 + [H]", "enthalpy_of_homolysis_kcal_per_mol": 101.9}
{"bond": "C-C", "radicals_formed": "[CH]=C + [CH2]C(=O)Nc1cccc(CC)c1", "enthalpy_of_homolysis_kcal_per_mol": 97.2}
{"bond": "N-H", "radicals_formed": "C=CCC(=O)[N]c1cccc(CC)c1 + [H]", "enthalpy_of_homolysis_kcal_per_mol": 97.0}
{"bond": "C-H", "radicals_formed": "C=CCC(=O)Nc1cccc([CH]C)c1 + [H]", "enthalpy_of_homolysis_kcal_per_mol": 87.6}
{"bond": "C-H", "radicals_formed": "C=C[CH]C(=O)Nc1cccc(CC)c1 + [H]", "enthalpy_of_homolysis_kcal_per_mol": 86.2}
{"bond": "C-N", "radicals_formed": "C=CC[C]=O + CCc1cccc([NH])c1", "enthalpy_of_homolysis_kcal_per_mol": 84.4}
{"bond": "C-C", "radicals_formed": "[CH2]c1cccc(NC(=O)CC=C)c1 + [CH3]", "enthalpy_of_homolysis_kcal_per_mol": 79.0}
{"bond": "C-C", "radicals_formed": "[CH2]C=C + CCc1cccc(N[C]=O)c1", "enthalpy_of_homolysis_kcal_per_mol": 73.2}

### NCC1CCCC(F)N1

{"bond": "C-F", "radicals_formed": "NCC1CCC[CH]N1 + [F]", "enthalpy_of_homolysis_kcal_per_mol": 113.0}
{"bond": "C-H", "radicals_formed": "NCC1C[CH]CC(F)N1 + [H]", "enthalpy_of_homolysis_kcal_per_mol": 99.2}
{"bond": "C-H", "radicals_formed": "NCC1[CH]CCC(F)N1 + [H]", "enthalpy_of_homolysis_kcal_per_mol": 99.1}
{"bond": "C-H", "radicals_formed": "NCC1CC[CH]C(F)N1 + [H]", "enthalpy_of_homolysis_kcal_per_mol": 98.9}
{"bond": "N-H", "radicals_formed": "NCC1CCCC(F)[N]1 + [H]", "enthalpy_of_homolysis_kcal_per_mol": 98.5}
{"bond": "N-H", "radicals_formed": "[NH]CC1CCCC(F)N1 + [H]", "enthalpy_of_homolysis_kcal_per_mol": 98.4}
{"bond": "C-H", "radicals_formed": "NCC1CCC[C](F)N1 + [H]", "enthalpy_of_homolysis_kcal_per_mol": 95.7}
{"bond": "C-H", "radicals_formed": "NC[C]1CCCC(F)N1 + [H]", "enthalpy_of_homolysis_kcal_per_mol": 92.9}
{"bond": "C-H", "radicals_formed": "N[CH]C1CCCC(F)N1 + [H]", "enthalpy_of_homolysis_kcal_per_mol": 92.3}
{"bond": "C-N", "radicals_formed": "[NH2] + [CH2]C1CCCC(F)N1", "enthalpy_of_homolysis_kcal_per_mol": 86.1}
{"bond": "C-C", "radicals_formed": "[CH2]N + FC1CCC[CH]N1", "enthalpy_of_homolysis_kcal_per_mol": 77.7}